## Computed conformers (gas phase, atoms numbered as in the SMILES, hydrogens last, ±0.004 eV)

### FC[C@@H]1CCC=C1F

conformer,shape,relative energy (eV)
1,F1-C2-C3-C4 -68°,0.000
2,F1-C2-C3-C4 55°,0.008
3,F1-C2-C3-C4 -172°,0.056
4,F1-C2-C3-C4 176°,0.061

### FC[C@@H]1CCC=C1c1ccncc1

conformer,shape,relative energy (eV)
1,F1-C2-C3-C4 -69°; C6-C7-C8-C9 163°,0.000
2,F1-C2-C3-C4 60°; C6-C7-C8-C9 142°,0.036
3,F1-C2-C3-C4 -164°; C6-C7-C8-C9 143°,0.069

### Fc1ccc(C2=CCC[C@@H]2S)cc1

conformer,shape,relative energy (eV)
1,C4-C5-C6-C7 8°; C9-C10-S11-H22 -160°,0.000
2,C4-C5-C6-C7 33°; C9-C10-S11-H22 -65°,0.038
3,C4-C5-C6-C7 32°; C9-C10-S11-H22 58°,0.059

### Fc1ccc(C2=CCC[C@@H]2c2ccccc2)cc1

conformer,shape,relative energy (eV)
1,C4-C5-C6-C7 164°; C9-C10-C11-C12 94°,0.000
2,C4-C5-C6-C7 -151°; C9-C10-C11-C12 103°,0.003

### Fc1ccc(C2=CCC[C@@H]2c2ccco2)cc1

conformer,shape,relative energy (eV)
1,C4-C5-C6-C7 167°; C9-C10-C11-C12 -99°,0.000
2,C4-C5-C6-C7 -148°; C9-C10-C11-C12 114°,0.028
3,C4-C5-C6-C7 -173°; C9-C10-C11-C12 119°,0.042

### Fc1ccc([C@@H]2C=CCC2)cc1

conformer,shape,relative energy (eV)
1,C4-C5-C6-C7 47°,0.000
2,C4-C5-C6-C7 40°,0.012